**Geometry, calculated (isolated molecules, Å, at the energy minimum)**

20
C9H10S
S 2.142 0.604 -0.894
H -2.562 -0.544 0.002
H -2.042 3.126 -0.210
C -1.273 -2.250 0.102
C 0.027 -2.721 -0.041
H -0.188 1.968 -1.262
H 0.246 -3.772 0.082
H 3.062 2.253 0.523
C 0.785 -0.470 -0.507
H 2.068 -2.177 -0.443
H 1.322 2.088 0.832
H -2.499 1.601 0.725
H 2.464 0.881 1.478
C -1.851 2.085 0.007
C -0.530 0.014 -0.377
C 2.245 1.545 0.646
C 1.050 -1.830 -0.341
H -2.078 -2.934 0.331
C -1.544 -0.900 -0.069
C -0.844 1.435 -0.584

Structure: C=Cc1ccccc1SC

10
C3HF3N2O
C 0.066 0.156 0.047
F -0.414 -1.537 -1.448
F -0.441 0.482 -2.206
O 0.590 1.340 0.333
H -0.987 -1.316 1.311
N -0.271 0.530 2.166
C 0.166 -0.342 -1.358
C -0.480 -0.384 1.157
F 1.433 -0.462 -1.740
N 0.339 1.533 1.737

Structure: FC(F)(F)c1cnno1

30
C12H15NO2
H -0.028 -1.720 -4.507
H 0.819 -0.459 -3.627
C -0.507 2.048 1.263
H -1.678 -0.445 -2.784
C -0.406 -0.287 0.642
H -3.136 1.176 -0.711
C 3.318 0.875 3.367
C -0.140 -1.870 -2.366
H -2.159 -2.123 -2.884
C -1.578 -0.171 -0.096
C -2.216 1.069 -0.150
H 1.521 -2.089 -3.695
H 3.255 -0.203 3.508
C -1.582 -1.411 -2.284
C 2.065 1.470 2.768
N 1.318 0.582 2.040
C 0.595 -1.527 -3.634
H -0.095 2.891 1.788
H -2.185 3.114 0.484
H -3.214 -1.268 -0.903
C -2.128 -1.347 -0.860
H -1.882 -2.276 -0.348
H 3.504 1.359 4.320
O 0.388 -2.489 -1.468
C -1.681 2.158 0.524
H 1.667 -0.359 1.996
H 0.099 -1.244 0.680
C 0.132 0.810 1.320
H 4.156 1.091 2.705
O 1.779 2.642 2.912

Structure: CC(=O)CCc1cccc(NC(C)=O)c1